Bond dissociation enthalpies (calculated, isolated molecules, 298.15 K, ±2 kJ/mol):

ON=CCC(c1ncc[nH]1)C1CCCCC1

bond  radicals formed                                        bond dissociation enthalpy (kJ/mol)
N-O   [OH] (hydroxyl radical) + [N]=CCC(c1ncc[nH]1)C1CCCCC1  252.9
C-C   [CH]=NO + [CH2]C(c1ncc[nH]1)C1CCCCC1                   411.1
C-C   [CH2]C=NO + [CH](c1ncc[nH]1)C1CCCCC1                   263.5
C-C   ON=CC[CH]C1CCCCC1 + [c]1ncc[nH]1                       458.6
C-C   ON=CC[CH]c1ncc[nH]1 + [CH]1CCCCC1                      313.3
O-H   [O]N=CCC(c1ncc[nH]1)C1CCCCC1 + [H] (hydrogen atom)     350.5
C-H   ON=[C]CC(c1ncc[nH]1)C1CCCCC1 + [H] (hydrogen atom)     431.1
C-H   ON=C[CH]C(c1ncc[nH]1)C1CCCCC1 + [H] (hydrogen atom)    354.7
C-H   ON=CC[C](c1ncc[nH]1)C1CCCCC1 + [H] (hydrogen atom)     362.1
C-H   ON=CCC(c1n[c]c[nH]1)C1CCCCC1 + [H] (hydrogen atom)     490.8
C-H   ON=CCC(c1nc[c][nH]1)C1CCCCC1 + [H] (hydrogen atom)     498.7
N-H   ON=CCC(C1=NC=C[N]1)C1CCCCC1 + [H] (hydrogen atom)      396.6
C-H   ON=CCC([C]1CCCCC1)c1ncc[nH]1 + [H] (hydrogen atom)     403.6
C-H   ON=CCC(c1ncc[nH]1)C1[CH]CCCC1 + [H] (hydrogen atom)    414.2
C-H   ON=CCC(c1ncc[nH]1)C1C[CH]CCC1 + [H] (hydrogen atom)    414.6
C-H   ON=CCC(c1ncc[nH]1)C1CC[CH]CC1 + [H] (hydrogen atom)    414.7

ON=CCC1CCCN1

bond  radicals formed                          bond dissociation enthalpy (kJ/mol)
N-O   [OH] (hydroxyl radical) + [N]=CCC1CCCN1  256.0
C-C   [CH]=NO + [CH2]C1CCCN1                   408.3
C-C   [CH2]C=NO + [CH]1CCCN1                   284.3
O-H   [O]N=CCC1CCCN1 + [H] (hydrogen atom)     351.9
C-H   ON=[C]CC1CCCN1 + [H] (hydrogen atom)     431.8
C-H   ON=C[CH]C1CCCN1 + [H] (hydrogen atom)    358.0
C-H   ON=CC[C]1CCCN1 + [H] (hydrogen atom)     376.6
C-H   ON=CCC1[CH]CCN1 + [H] (hydrogen atom)    408.3
C-H   ON=CCC1C[CH]CN1 + [H] (hydrogen atom)    409.5
C-H   ON=CCC1CC[CH]N1 + [H] (hydrogen atom)    380.5
N-H   ON=CCC1CCC[N]1 + [H] (hydrogen atom)     385.6

ON=CCCC1CSCSC1F

bond  radicals formed                             bond dissociation enthalpy (kJ/mol)
N-O   [OH] (hydroxyl radical) + [N]=CCCC1CSCSC1F  260.5
C-C   [CH]=NO + [CH2]CC1CSCSC1F                   405.4
C-C   [CH2]C=NO + [CH2]C1CSCSC1F                  315.4
C-C   [CH2]CC=NO + FC1[CH]CSCS1                   366.1
C-F   ON=CCCC1[CH]SCSC1 + [F] (fluorine atom)     451.8
O-H   [O]N=CCCC1CSCSC1F + [H] (hydrogen atom)     361.4
C-H   ON=[C]CCC1CSCSC1F + [H] (hydrogen atom)     435.0
C-H   ON=C[CH]CC1CSCSC1F + [H] (hydrogen atom)    354.7
C-H   ON=CC[CH]C1CSCSC1F + [H] (hydrogen atom)    419.6
C-H   ON=CCC[C]1CSCSC1F + [H] (hydrogen atom)     399.7
C-H   ON=CCCC1[CH]SCSC1F + [H] (hydrogen atom)    396.4
C-H   ON=CCCC1CS[CH]SC1F + [H] (hydrogen atom)    377.7
C-H   ON=CCCC1CSCS[C]1F + [H] (hydrogen atom)     404.2

ON=CCOc1ncncn1

bond  radicals formed                            bond dissociation enthalpy (kJ/mol)
N-O   [OH] (hydroxyl radical) + [N]=CCOc1ncncn1  264.2
C-C   [CH]=NO + [CH2]Oc1ncncn1                   397.5
C-O   [CH2]C=NO + [O]c1ncncn1                    312.2
C-O   [O]CC=NO + [c]1ncncn1                      454.8
O-H   [O]N=CCOc1ncncn1 + [H] (hydrogen atom)     356.3
C-H   ON=[C]COc1ncncn1 + [H] (hydrogen atom)     443.1
C-H   ON=C[CH]Oc1ncncn1 + [H] (hydrogen atom)    354.7
C-H   ON=CCOc1n[c]ncn1 + [H] (hydrogen atom)     453.9

ON=CCc1cccc(O)c1

bond  radicals formed                              bond dissociation enthalpy (kJ/mol)
N-O   [OH] (hydroxyl radical) + [N]=CCc1cccc(O)c1  258.5
C-C   [CH]=NO + [CH2]c1cccc(O)c1                   355.9
C-C   [CH2]C=NO + Oc1c[c]ccc1                      370.5
C-O   ON=CCc1c[c]ccc1 + [OH] (hydroxyl radical)    467.3
O-H   [O]N=CCc1cccc(O)c1 + [H] (hydrogen atom)     353.2
C-H   ON=[C]Cc1cccc(O)c1 + [H] (hydrogen atom)     439.5
C-H   ON=C[CH]c1cccc(O)c1 + [H] (hydrogen atom)    334.0
C-H   ON=CCc1[c]ccc(O)c1 + [H] (hydrogen atom)     476.2
C-H   ON=CCc1c[c]cc(O)c1 + [H] (hydrogen atom)     471.6
C-H   ON=CCc1cc[c]c(O)c1 + [H] (hydrogen atom)     476.2
O-H   [O]c1cccc(CC=NO)c1 + [H] (hydrogen atom)     367.0
C-H   ON=CCc1[c]c(O)ccc1 + [H] (hydrogen atom)     476.9

ON=CCc1nn[nH]n1

bond  radicals formed                             bond dissociation enthalpy (kJ/mol)
N-O   [OH] (hydroxyl radical) + [N]=CCc1nn[nH]n1  261.2
C-C   [CH]=NO + [CH2]c1nn[nH]n1                   367.8
C-C   [CH2]C=NO + [c]1nn[nH]n1                    415.2
O-H   [O]N=CCc1nn[nH]n1 + [H] (hydrogen atom)     355.6
C-H   ON=[C]Cc1nn[nH]n1 + [H] (hydrogen atom)     443.4
C-H   ON=C[CH]c1nn[nH]n1 + [H] (hydrogen atom)    336.5
N-H   ON=CCC1=N[N]N=N1 + [H] (hydrogen atom)      462.1

ON=CCc1nnon1

bond  radicals formed                          bond dissociation enthalpy (kJ/mol)
N-O   [OH] (hydroxyl radical) + [N]=CCc1nnon1  264.1
C-C   [CH]=NO + [CH2]c1nnon1                   363.1
C-C   [CH2]C=NO + [c]1nnon1                    420.5
O-H   [O]N=CCc1nnon1 + [H] (hydrogen atom)     358.0
C-H   ON=[C]Cc1nnon1 + [H] (hydrogen atom)     443.2
C-H   ON=C[CH]c1nnon1 + [H] (hydrogen atom)    338.7

ON=CCc1nnsn1

bond  radicals formed                          bond dissociation enthalpy (kJ/mol)
N-O   [OH] (hydroxyl radical) + [N]=CCc1nnsn1  262.4
C-C   [CH]=NO + [CH2]c1nnsn1                   362.3
C-C   [CH2]C=NO + [c]1nnsn1                    395.3
O-H   [O]N=CCc1nnsn1 + [H] (hydrogen atom)     356.4
C-H   ON=[C]Cc1nnsn1 + [H] (hydrogen atom)     442.5
C-H   ON=C[CH]c1nnsn1 + [H] (hydrogen atom)    337.1